**Calculated reaction thermochemistry (gas phase, 298.15 K, ±0.6 kcal/mol)**

reaction: heat of reaction (kcal/mol), ΔG (kcal/mol)
- COCCC(N)SC + ClCl -> COC(Cl)CC(N)SC + Cl: -35.3, -34.8
- C=C(C=Cc1cccs1)OC(F)(F)F + Br -> C=C(OC(F)(F)F)C(Br)Cc1cccs1: -9.5, 1.7
- O=C(CC1CO1)OO + ClCl -> O=C(CC1(Cl)CO1)OO + Cl: -30.4, -29.5
- CC(=O)NCC(=O)O + CN -> CNC(=O)CNC(C)=O + O: -8.3, -7.1
- CSc1cncc(CO)c1 -> CSc1cncc(C=O)c1 + [H][H]: 14.4, 6.1
- COc1ccc2c(S(C)(=O)=O)c[nH]c2c1 + O[N+](=O)[O-] -> COc1cc2[nH]cc(S(C)(=O)=O)c2cc1[N+](=O)[O-] + O: -24.1, -22.8
- C=CN1CCC(F)CC1 + Cl -> CC(Cl)N1CCC(F)CC1: -17.4, -6.7
- C=CCOC(=O)NCCO + Cl -> CC(Cl)COC(=O)NCCO: -18.1, -7.4
- NCc1cnc(CN)o1 + ClCl -> NCc1cnc(C(N)Cl)o1 + Cl: -31.4, -30.5
- CCC(=N)CC1CO1 + ClCl -> N=C(CCCl)CC1CO1 + Cl: -28.5, -28.0
- CC(C)(C)COC(=O)NCC1CC1 + ClCl -> CC(C)(C)C(Cl)OC(=O)NCC1CC1 + Cl: -30.9, -30.5
- CSc1cc(CN)ccn1 + ClCl -> CSc1nccc(CN)c1Cl + Cl: -29.1, -28.0